Vibrations, computed (gas phase, harmonic)

CC(=O)c1nnnn1/C(=C/S(C)(=O)=O)Cc1cccnc1, C12H13N5O3S

Harmonic vibrations (cm^-1): 15, 24, 33, 43, 45, 57, 69, 107, 135, 147, 168, 179, 195, 225, 231, 244, 268, 328, 354, 376, 399, 407, 445, 473, 502, 516, 518, 543, 581, 630, 645, 675, 706, 731, 732, 740, 779, 791, 820, 853, 858, 951, 957, 973, 977, 978, 987, 1010, 1012, 1039, 1044, 1048, 1060, 1080, 1136, 1143, 1171, 1184, 1203, 1226, 1242, 1277, 1291, 1298, 1333, 1349, 1359, 1373, 1384, 1400, 1454, 1458, 1458, 1461, 1467, 1473, 1480, 1513, 1519, 1621, 1639, 1708, 1761, 3044, 3060, 3067, 3123, 3156, 3163, 3167, 3176, 3176, 3177, 3181, 3205, 3210
Zero-point energy: 158.7 kcal/mol
Entropy at 298.15 K (vibrations below 60 cm^-1 counted as 60): 610.5 J/(mol K)
Rotational constants (GHz): 0.421, 0.241, 0.214

CSCNC(=O)CF, C4H8FNOS

Harmonic vibrations (cm^-1): 43, 66, 96, 115, 167, 194, 253, 312, 402, 496, 541, 624, 642, 717, 769, 839, 960, 978, 1038, 1044, 1081, 1110, 1260, 1263, 1296, 1338, 1365, 1392, 1465, 1475, 1486, 1492, 1571, 1754, 3051, 3080, 3089, 3141, 3147, 3150, 3154, 3634
Zero-point energy: 78.8 kcal/mol
Entropy at 298.15 K (vibrations below 60 cm^-1 counted as 60): 408.4 J/(mol K)
Rotational constants (GHz): 2.914, 0.905, 0.838

C=CNC(=S)NC=O, C4H6N2OS

Harmonic vibrations (cm^-1): 99, 102, 152, 156, 264, 296, 337, 424, 536, 638, 664, 697, 738, 782, 869, 884, 1012, 1014, 1030, 1093, 1208, 1254, 1316, 1380, 1430, 1442, 1556, 1586, 1700, 1755, 3038, 3163, 3228, 3269, 3445, 3618
Zero-point energy: 66.0 kcal/mol
Entropy at 298.15 K (vibrations below 60 cm^-1 counted as 60): 376.7 J/(mol K)
Rotational constants (GHz): 1.843, 1.558, 0.844

CC(=O)N[C@@H]1NCC[C@@H]2CNCC[C@@]21[C@@H](C)c1ccccc1, C18H27N3O

Harmonic vibrations (cm^-1): 30, 37, 43, 55, 81, 88, 100, 137, 162, 178, 201, 220, 236, 243, 255, 272, 303, 339, 344, 366, 389, 401, 416, 426, 434, 467, 484, 502, 524, 539, 585, 598, 605, 617, 630, 638, 674, 714, 719, 778, 786, 812, 841, 864, 865, 904, 915, 929, 934, 948, 955, 980, 991, 1000, 1006, 1009, 1017, 1023, 1038, 1056, 1059, 1068, 1076, 1079, 1082, 1110, 1124, 1140, 1157, 1169, 1172, 1174, 1187, 1204, 1207, 1222, 1238, 1244, 1258, 1274, 1284, 1300, 1311, 1326, 1340, 1349, 1352, 1358, 1362, 1375, 1383, 1398, 1400, 1406, 1413, 1426, 1432, 1472, 1484, 1485, 1489, 1491, 1496, 1507, 1510, 1512, 1515, 1518, 1522, 1533, 1550, 1628, 1650, 1737, 2936, 2942, 2952, 3014, 3041, 3043, 3044, 3052, 3057, 3063, 3068, 3075, 3084, 3096, 3112, 3116, 3126, 3130, 3157, 3168, 3178, 3187, 3196, 3204, 3514, 3541, 3654
Zero-point energy: 273.1 kcal/mol
Entropy at 298.15 K (vibrations below 60 cm^-1 counted as 60): 606.5 J/(mol K)
Rotational constants (GHz): 0.437, 0.259, 0.202